# Reaction enthalpies from bond strengths, computed (gas phase, 298.15 K, bond dissociation enthalpies in kcal/mol, from a machine-learned potential, ±0.6 kcal/mol)

O=Cc1cc2ccc(C(=O)O)cc2o1 + CCl -> C + O=Cc1cc2cc(Cl)c(C(=O)O)cc2o1; broken H-C in O=Cc1cc2ccc(C(=O)O)cc2o1 114.6, C-Cl in CCl 83.6; formed H-C in C 104.7, C-Cl in O=Cc1cc2cc(Cl)c(C(=O)O)cc2o1 91.8; ΔH 198.2 - 196.5 = 1.7 kcal/mol

C=CC(C#N)SC=CS + CCl -> CSC=CS + C=CC(Cl)C#N; broken S-C in C=CC(C#N)SC=CS 40.3, C-Cl in CCl 83.6; formed S-C in CSC=CS 61.2, C-Cl in C=CC(Cl)C#N 59.4; ΔH 123.9 - 120.6 = 3.3 kcal/mol